# Geometry, calculated (isolated molecules, Å, at the energy minimum)

27
C11H14N2
C -1.0297 1.0982 0.0716
H 1.5040 -2.7992 -2.5074
C -1.2435 3.5021 0.2230
C 0.7941 -0.1164 1.2993
H -0.2117 -4.9682 -0.1943
H -1.3784 0.1526 -0.3234
H 1.5467 -4.7279 -0.2051
C 1.3917 -2.3439 -1.5255
H -1.3838 5.5125 -0.0126
N -1.9377 4.6755 -0.0823
H 0.6545 -4.8912 -1.7316
H 2.3607 -2.3635 -1.0089
C 0.6090 -4.4861 -0.7223
C 0.0393 -2.4837 0.4455
C 0.5048 2.3445 1.4195
C 0.4762 -1.3294 0.9020
H -2.5385 2.2367 -0.9335
H 1.6535 0.0180 1.9501
H 0.2059 4.4684 1.4776
C -0.1430 3.5245 1.0784
C -1.6807 2.2696 -0.2737
C 0.0779 1.1124 0.9251
H -0.6552 -3.0696 1.0376
N 0.3692 -3.0562 -0.7897
H 1.0941 -1.3044 -1.6477
H 1.3606 2.3822 2.0817
H -2.4402 4.6426 -0.9534

Structure: CN(C)C=C=Cc1ccc(N)cc1

26
C8H13N3O2
C 0.3692 0.4731 -0.5906
H 1.8192 1.5909 -1.6573
H -3.7478 -0.5603 2.3355
C 1.7682 -0.5163 1.0587
C -3.0439 -0.8845 1.5908
H 0.1451 1.9955 -2.0681
C 0.8326 1.1705 -1.8555
C 0.8012 0.4151 1.7792
N 1.1365 -0.6717 -0.2469
C -1.7648 -1.9357 0.2726
H 1.8735 -1.4798 1.5547
N -2.6548 -2.0858 1.3327
H -1.2507 -2.7626 -0.1782
H 1.7059 -1.0074 -1.0088
H -0.0540 -0.1535 2.1449
H 1.1288 2.1391 0.5190
C 0.3757 1.3606 0.6561
H 1.2588 0.9304 2.6203
N 0.9545 0.1958 -2.9328
O -1.0192 0.0773 -0.9569
H -0.5868 1.8395 0.8138
C -1.6782 -0.6255 -0.0462
H 1.3367 0.6301 -3.7607
O -2.5021 0.0745 0.8053
H 0.0365 -0.1553 -3.1726
H 2.7601 -0.0541 0.9909

Structure: NC[C@]1(Oc2cnco2)CCCN1

23
C10H9FO2S
C -0.1799 -2.8221 2.5009
O 1.0116 1.4709 0.3240
H 1.6968 -0.0515 2.1042
C -0.0053 -0.5685 0.9239
C -1.0180 -1.5031 0.7060
H -0.4243 3.0272 -1.1315
C 0.8397 -1.9157 2.7450
C -0.5268 2.1657 -1.7895
H -1.7409 -1.3541 -0.0826
C 0.1276 0.6674 0.1029
H 2.4891 2.9379 -3.7395
S 1.5405 3.5242 -3.0010
F -0.2647 -3.9161 3.2685
C 0.7528 1.9839 -2.5769
O 1.1778 0.9120 -2.9200
H -1.8884 -3.3773 1.3464
H -1.8694 0.9964 -0.5726
H -1.3123 2.3925 -2.5134
C 0.9197 -0.7855 1.9482
H 1.5420 -2.1033 3.5431
C -1.1134 -2.6413 1.4973
H -0.8823 0.0474 -1.6736
C -0.8722 0.9126 -1.0098

Structure: O=C(S)CCC(=O)c1ccc(F)cc1